**Proton affinities, calculated (gas phase, 298.15 K, machine-learned potential, ±2 kJ/mol)**

O=CCC=CCC1CC1:

ion formed,atom,proton affinity (kJ/mol)
[OH+]=CCC=CCC1CC1,O,826

O=CCC=CCC=O:

ion formed,atom,proton affinity (kJ/mol)
O=CCC=CCC=[OH+],O,864

O=CCC=CCS:

ion formed,atom,proton affinity (kJ/mol)
[OH+]=CCC=CCS,O,818
O=CCC=CC[SH2+],S,817

O=CCC=CC[N+](=O)[O-]:

ion formed,atom,proton affinity (kJ/mol)
O=[N+]([O-])CC=CCC=[OH+],O,824